Calculated conformers (gas phase, atoms numbered as in the SMILES, hydrogens last, ±0.4 kJ/mol):

**CN(C)[C@@H]1[C@H]2CSCCN[C@@H]2CCC[C@@H]1C(N)=O**

conformer: shape | ΔE (kJ/mol)
- 1: C1-N2-C4-C5 71°; C14-C15-C16-N17 87°; C15-C16-N17-H42 -172° | 0.00
- 2: C1-N2-C4-C5 -74°; C14-C15-C16-N17 -170°; C15-C16-N17-H42 17°; hydrogen bond N17-H···N2 2.09 Å | 2.21
- 3: C1-N2-C4-C5 67°; C14-C15-C16-N17 101°; C15-C16-N17-H42 9°; hydrogen bond N10-H···O18 2.28 Å | 3.02
- 4: C1-N2-C4-C5 77°; C14-C15-C16-N17 150°; C15-C16-N17-H42 172° | 6.80
- 5: C1-N2-C4-C5 -74°; C14-C15-C16-N17 -87°; C15-C16-N17-H42 -7°; hydrogen bond N17-H···N2 2.00 Å | 8.86

**CN(C)[C@@H]1[C@@H](/C=N/O)[C@@](C(F)(F)F)(S(C)(=O)=O)CC[C@@H]1Cl**

- 1: C1-N2-C4-C5 60°; C4-C5-C6-N7 -128°; C6-N7-O8-H31 -179°; C5-C9-C10-F11 59°; C5-C9-S14-C15 -84°; N2 on C4 equatorial; C6 on C5 equatorial; C10 on C9 equatorial; S14 on C9 axial; Cl21 on C20 axial | 0.00
- 2: C1-N2-C4-C5 -93°; C4-C5-C6-N7 -124°; C6-N7-O8-H31 -180°; C5-C9-C10-F11 -62°; C5-C9-S14-C15 -85°; N2 on C4 equatorial; C6 on C5 equatorial; C10 on C9 equatorial; S14 on C9 axial; Cl21 on C20 axial | 7.13
- 3: C1-N2-C4-C5 62°; C4-C5-C6-N7 -127°; C6-N7-O8-H31 179°; C5-C9-C10-F11 -165°; C5-C9-S14-C15 -166°; N2 on C4 equatorial; C6 on C5 equatorial; C10 on C9 equatorial; S14 on C9 axial; Cl21 on C20 axial | 7.55
- 4: C1-N2-C4-C5 -110°; C4-C5-C6-N7 35°; C6-N7-O8-H31 178°; C5-C9-C10-F11 -59°; C5-C9-S14-C15 -80°; N2 on C4 equatorial; C6 on C5 equatorial; C10 on C9 equatorial; S14 on C9 axial; Cl21 on C20 axial | 16.59
- 5: C1-N2-C4-C5 56°; C4-C5-C6-N7 41°; C6-N7-O8-H31 175°; C5-C9-C10-F11 -59°; C5-C9-S14-C15 -80°; N2 on C4 equatorial; C6 on C5 equatorial; C10 on C9 equatorial; S14 on C9 axial; Cl21 on C20 axial | 18.96

**CN(C)[C@@H]1[C@@H](Cl)CC[C@@](C(F)(F)F)(S(C)(=O)=O)[C@H]1/C=N/O**

- 1: C1-N2-C4-C5 45°; C8-C9-C10-F11 167°; C8-C9-S14-C15 -76°; C9-C18-C19-N20 -105°; C19-N20-O21-H39 -179°; N2 on C4 equatorial; Cl6 on C5 equatorial; C10 on C9 equatorial; S14 on C9 axial; C19 on C18 equatorial | 0.00
- 2: C1-N2-C4-C5 76°; C8-C9-C10-F11 64°; C8-C9-S14-C15 -159°; C9-C18-C19-N20 -111°; C19-N20-O21-H39 180° | 8.18
- 3: C1-N2-C4-C5 75°; C8-C9-C10-F11 -53°; C8-C9-S14-C15 -44°; C9-C18-C19-N20 -116°; C19-N20-O21-H39 -177° | 10.78

**CN(C)[C@@H]1[C@@H](Cl)CC[C@](C(F)(F)F)(S(C)(=O)=O)[C@H]1/C=N/O**

- 1: C1-N2-C4-C5 -91°; C8-C9-C10-F11 68°; C8-C9-S14-C15 168°; C9-C18-C19-N20 -102°; C19-N20-O21-H39 176°; N2 on C4 equatorial; Cl6 on C5 equatorial; C10 on C9 axial; S14 on C9 equatorial; C19 on C18 equatorial | 0.00
- 2: C1-N2-C4-C5 78°; C8-C9-C10-F11 -41°; C8-C9-S14-C15 179°; C9-C18-C19-N20 -114°; C19-N20-O21-H39 178°; N2 on C4 equatorial; Cl6 on C5 equatorial; C10 on C9 axial; S14 on C9 equatorial; C19 on C18 equatorial | 5.00
- 3: C1-N2-C4-C5 -89°; C8-C9-C10-F11 179°; C8-C9-S14-C15 46°; C9-C18-C19-N20 -106°; C19-N20-O21-H39 -176°; N2 on C4 equatorial; Cl6 on C5 equatorial; C10 on C9 axial; S14 on C9 equatorial; C19 on C18 equatorial | 11.40
- 4: C1-N2-C4-C5 35°; C8-C9-C10-F11 -44°; C8-C9-S14-C15 167°; C9-C18-C19-N20 82°; C19-N20-O21-H39 -180°; N2 on C4 equatorial; Cl6 on C5 equatorial; C10 on C9 axial; S14 on C9 equatorial; C19 on C18 equatorial | 12.29
- 5: C1-N2-C4-C5 -138°; C8-C9-C10-F11 -41°; C8-C9-S14-C15 71°; C9-C18-C19-N20 90°; C19-N20-O21-H39 179°; N2 on C4 equatorial; Cl6 on C5 equatorial; C10 on C9 axial; S14 on C9 equatorial; C19 on C18 equatorial | 15.63

**CN(C)[C@@H]1[C@@H](C(N)=O)[C@H]2NCN[C@]2(B(O)O)C[C@H]1F**

- 1: C1-N2-C4-C5 66°; C4-C5-C6-N7 -143°; C5-C6-N7-H28 175°; N12-C13-B14-O15 53°; C13-B14-O15-H35 22°; hydrogen bond O15-H···N10 2.03 Å | 0.00
- 2: C1-N2-C4-C5 -65°; C4-C5-C6-N7 -151°; C5-C6-N7-H28 -15°; N12-C13-B14-O15 51°; C13-B14-O15-H35 175° | 6.85
- 3: C1-N2-C4-C5 57°; C4-C5-C6-N7 -165°; C5-C6-N7-H28 -174°; N12-C13-B14-O15 91°; C13-B14-O15-H35 177°; hydrogen bond N10-H···O15 2.19 Å | 10.10
- 4: C1-N2-C4-C5 65°; C4-C5-C6-N7 -135°; C5-C6-N7-H28 -17°; N12-C13-B14-O15 32°; C13-B14-O15-H35 177° | 17.25

**CN(C)[C@@H]1[C@H](C(N)=O)[C@@H]2NCN[C@@]2(B(O)O)C[C@@H]1F**

- 1: C1-N2-C4-C5 177°; C4-C5-C6-N7 31°; C5-C6-N7-H28 -13°; N12-C13-B14-O15 145°; C13-B14-O15-H35 9°; N2 on C4 equatorial; C6 on C5 axial; N10 on C9 equatorial; N12 on C13 equatorial; B14 on C13 axial; F19 on C18 axial; hydrogen bond N7-H···N2 1.98 Å; hydrogen bond N10-H···O8 2.16 Å | 0.00
- 2: C1-N2-C4-C5 -69°; C4-C5-C6-N7 134°; C5-C6-N7-H28 11°; N12-C13-B14-O15 -53°; C13-B14-O15-H35 177°; N2 on C4 equatorial; C6 on C5 axial; N10 on C9 equatorial; N12 on C13 equatorial; B14 on C13 axial; F19 on C18 axial; hydrogen bond N10-H···O15 2.29 Å | 19.84
- 3: C1-N2-C4-C5 -69°; C4-C5-C6-N7 132°; C5-C6-N7-H28 171°; N12-C13-B14-O15 106°; C13-B14-O15-H35 -176°; N2 on C4 equatorial; C6 on C5 axial; N10 on C9 equatorial; N12 on C13 equatorial; B14 on C13 axial; F19 on C18 axial; hydrogen bond N10-H···O16 2.25 Å | 40.12